A distorted molecule: calculated positions (Å) and forces (eV/Å, ±0.009); atoms in the order of the SMILES, hydrogens last

O=N[C@@H](CCO)CCF

Energy above the relaxed shape: 0.597 eV

{"atoms": ["O", "N", "C", "C", "C", "O", "C", "C", "F", "H", "H", "H", "H", "H", "H", "H", "H", "H", "H"],
 "positions": [[0.907, -2.213, -0.284], [1.142, -1.139, 0.217], [0.156, -0.078, -0.129], [-0.474, 0.368, 1.185], [-1.387, -0.676, 1.79], [-2.481, -0.847, 0.901], [0.945, 1.048, -0.784], [1.545, 0.786, -2.201], [0.408, 0.482, -3.019], [-0.591, -0.494, -0.805], [0.317, 0.617, 1.897], [-1.053, 1.273, 0.999], [-1.733, -0.336, 2.769], [-0.849, -1.619, 1.929], [-3.011, -1.587, 1.203], [1.788, 1.318, -0.143], [0.302, 1.924, -0.871], [2.062, -0.228, -2.136], [2.078, 1.496, -2.564]],
 "forces": [[0.0, 0.001, 0.006], [0.019, -0.028, -0.016], [0.143, -0.119, -0.417], [0.037, 0.086, 0.001], [0.001, -0.008, -0.054], [-0.007, -0.026, 0.035], [0.827, 0.743, -0.857], [-5.145, -7.674, 3.803], [0.997, 0.75, 0.053], [0.008, -0.009, 0.009], [-0.008, 0.0, -0.014], [0.003, 0.003, 0.005], [0.01, 0.005, -0.008], [-0.007, 0.0, 0.005], [0.014, 0.019, -0.014], [-0.048, 0.058, 0.171], [-0.045, 0.024, 0.106], [-0.046, 1.549, -0.332], [3.249, 4.627, -2.485]]}